## Bond strengths, calculated (gas phase, 298.15 K, some bonds left out, from a machine-learned potential, ±0.6 kcal/mol)

### CC(C)(C)NC1CCCC1

{"bond": "C-H", "radicals_formed": "[CH2]C(C)(C)NC1CCCC1 + [H]", "bond_dissociation_enthalpy_kcal_per_mol": 101.7}
{"bond": "C-H", "radicals_formed": "CC(C)(C)NC1C[CH]CC1 + [H]", "bond_dissociation_enthalpy_kcal_per_mol": 96.6}
{"bond": "C-H", "radicals_formed": "CC(C)(C)NC1[CH]CCC1 + [H]", "bond_dissociation_enthalpy_kcal_per_mol": 96.5}
{"bond": "N-H", "radicals_formed": "CC(C)(C)[N]C1CCCC1 + [H]", "bond_dissociation_enthalpy_kcal_per_mol": 93.8}
{"bond": "C-H", "radicals_formed": "CC(C)(C)N[C]1CCCC1 + [H]", "bond_dissociation_enthalpy_kcal_per_mol": 89.2}
{"bond": "C-N", "radicals_formed": "C[C](C)C + [NH]C1CCCC1", "bond_dissociation_enthalpy_kcal_per_mol": 80.4}
{"bond": "C-C", "radicals_formed": "[CH3] + C[C](C)NC1CCCC1", "bond_dissociation_enthalpy_kcal_per_mol": 80.3}
{"bond": "C-N", "radicals_formed": "CC(C)(C)[NH] + [CH]1CCCC1", "bond_dissociation_enthalpy_kcal_per_mol": 78.3}

### CC(C)(C)NCC1CSC(N)C1

{"bond": "C-H", "radicals_formed": "[CH2]C(C)(C)NCC1CSC(N)C1 + [H]", "bond_dissociation_enthalpy_kcal_per_mol": 102.0}
{"bond": "N-H", "radicals_formed": "CC(C)(C)NCC1CSC([NH])C1 + [H]", "bond_dissociation_enthalpy_kcal_per_mol": 99.0}
{"bond": "C-H", "radicals_formed": "CC(C)(C)NCC1[CH]C(N)SC1 + [H]", "bond_dissociation_enthalpy_kcal_per_mol": 98.7}
{"bond": "C-H", "radicals_formed": "CC(C)(C)NC[C]1CSC(N)C1 + [H]", "bond_dissociation_enthalpy_kcal_per_mol": 96.9}
{"bond": "N-H", "radicals_formed": "CC(C)(C)[N]CC1CSC(N)C1 + [H]", "bond_dissociation_enthalpy_kcal_per_mol": 94.5}
{"bond": "C-H", "radicals_formed": "CC(C)(C)NCC1[CH]SC(N)C1 + [H]", "bond_dissociation_enthalpy_kcal_per_mol": 91.8}
{"bond": "C-H", "radicals_formed": "CC(C)(C)NCC1CS[C](N)C1 + [H]", "bond_dissociation_enthalpy_kcal_per_mol": 91.1}
{"bond": "C-H", "radicals_formed": "CC(C)(C)N[CH]C1CSC(N)C1 + [H]", "bond_dissociation_enthalpy_kcal_per_mol": 90.8}
{"bond": "C-N", "radicals_formed": "CC(C)(C)[NH] + [CH2]C1CSC(N)C1", "bond_dissociation_enthalpy_kcal_per_mol": 82.3}
{"bond": "C-C", "radicals_formed": "[CH3] + C[C](C)NCC1CSC(N)C1", "bond_dissociation_enthalpy_kcal_per_mol": 81.4}
{"bond": "C-N", "radicals_formed": "C[C](C)C + [NH]CC1CSC(N)C1", "bond_dissociation_enthalpy_kcal_per_mol": 81.0}
{"bond": "C-C", "radicals_formed": "[CH2]NC(C)(C)C + NC1C[CH]CS1", "bond_dissociation_enthalpy_kcal_per_mol": 79.8}
{"bond": "C-N", "radicals_formed": "CC(C)(C)NCC1C[CH]SC1 + [NH2]", "bond_dissociation_enthalpy_kcal_per_mol": 79.4}

### CC(C)(C)NNC1CS1

{"bond": "C-H", "radicals_formed": "[CH2]C(C)(C)NNC1CS1 + [H]", "bond_dissociation_enthalpy_kcal_per_mol": 101.6}
{"bond": "C-H", "radicals_formed": "CC(C)(C)NN[C]1CS1 + [H]", "bond_dissociation_enthalpy_kcal_per_mol": 98.1}
{"bond": "N-H", "radicals_formed": "CC(C)(C)[N]NC1CS1 + [H]", "bond_dissociation_enthalpy_kcal_per_mol": 83.4}
{"bond": "C-C", "radicals_formed": "[CH3] + C[C](C)NNC1CS1", "bond_dissociation_enthalpy_kcal_per_mol": 82.4}
{"bond": "N-H", "radicals_formed": "CC(C)(C)N[N]C1CS1 + [H]", "bond_dissociation_enthalpy_kcal_per_mol": 77.2}
{"bond": "C-N", "radicals_formed": "CC(C)(C)N[NH] + [CH]1CS1", "bond_dissociation_enthalpy_kcal_per_mol": 70.6}
{"bond": "C-N", "radicals_formed": "C[C](C)C + [NH]NC1CS1", "bond_dissociation_enthalpy_kcal_per_mol": 68.3}

### CC(C)(C)NS(=O)(=O)c1ccccc1

{"bond": "C-H", "radicals_formed": "CC(C)(C)NS(=O)(=O)c1[c]cccc1 + [H]", "bond_dissociation_enthalpy_kcal_per_mol": 114.2}
{"bond": "C-H", "radicals_formed": "CC(C)(C)NS(=O)(=O)c1c[c]ccc1 + [H]", "bond_dissociation_enthalpy_kcal_per_mol": 113.1}
{"bond": "C-H", "radicals_formed": "CC(C)(C)NS(=O)(=O)c1cc[c]cc1 + [H]", "bond_dissociation_enthalpy_kcal_per_mol": 113.0}
{"bond": "C-H", "radicals_formed": "[CH2]C(C)(C)NS(=O)(=O)c1ccccc1 + [H]", "bond_dissociation_enthalpy_kcal_per_mol": 103.0}
{"bond": "N-H", "radicals_formed": "CC(C)(C)[N]S(=O)(=O)c1ccccc1 + [H]", "bond_dissociation_enthalpy_kcal_per_mol": 101.3}
{"bond": "C-N", "radicals_formed": "C[C](C)C + [NH]S(=O)(=O)c1ccccc1", "bond_dissociation_enthalpy_kcal_per_mol": 88.0}
{"bond": "C-C", "radicals_formed": "[CH3] + C[C](C)NS(=O)(=O)c1ccccc1", "bond_dissociation_enthalpy_kcal_per_mol": 84.2}
{"bond": "C-S", "radicals_formed": "CC(C)(C)N[S](=O)=O + [c]1ccccc1", "bond_dissociation_enthalpy_kcal_per_mol": 84.0}
{"bond": "N-S", "radicals_formed": "CC(C)(C)[NH] + O=[S](=O)c1ccccc1", "bond_dissociation_enthalpy_kcal_per_mol": 73.5}

### CC(C)(C)NS(=O)(=O)c1ncccc1NC(=O)C12CCC1NCO2

{"bond": "C-N", "radicals_formed": "CC(C)(C)NS(=O)(=O)c1[c]cccn1 + [NH]C(=O)C12CCC1NCO2", "bond_dissociation_enthalpy_kcal_per_mol": 119.7}
{"bond": "C-H", "radicals_formed": "CC(C)(C)NS(=O)(=O)c1nc[c]cc1NC(=O)C12CCC1NCO2 + [H]", "bond_dissociation_enthalpy_kcal_per_mol": 113.4}
{"bond": "C-H", "radicals_formed": "CC(C)(C)NS(=O)(=O)c1ncc[c]c1NC(=O)C12CCC1NCO2 + [H]", "bond_dissociation_enthalpy_kcal_per_mol": 112.7}
{"bond": "C-H", "radicals_formed": "CC(C)(C)NS(=O)(=O)c1n[c]ccc1NC(=O)C12CCC1NCO2 + [H]", "bond_dissociation_enthalpy_kcal_per_mol": 109.0}
{"bond": "N-H", "radicals_formed": "CC(C)(C)NS(=O)(=O)c1ncccc1[N]C(=O)C12CCC1NCO2 + [H]", "bond_dissociation_enthalpy_kcal_per_mol": 105.3}
{"bond": "N-H", "radicals_formed": "CC(C)(C)[N]S(=O)(=O)c1ncccc1NC(=O)C12CCC1NCO2 + [H]", "bond_dissociation_enthalpy_kcal_per_mol": 105.3}
{"bond": "C-H", "radicals_formed": "CC(C)(C)NS(=O)(=O)c1ncccc1NC(=O)C12CC[C]1NCO2 + [H]", "bond_dissociation_enthalpy_kcal_per_mol": 102.8}
{"bond": "C-H", "radicals_formed": "[CH2]C(C)(C)NS(=O)(=O)c1ncccc1NC(=O)C12CCC1NCO2 + [H]", "bond_dissociation_enthalpy_kcal_per_mol": 102.3}
{"bond": "C-H", "radicals_formed": "CC(C)(C)NS(=O)(=O)c1ncccc1NC(=O)C12[CH]CC1NCO2 + [H]", "bond_dissociation_enthalpy_kcal_per_mol": 101.4}
{"bond": "C-H", "radicals_formed": "CC(C)(C)NS(=O)(=O)c1ncccc1NC(=O)C12C[CH]C1NCO2 + [H]", "bond_dissociation_enthalpy_kcal_per_mol": 100.2}
{"bond": "C-C", "radicals_formed": "CC(C)(C)NS(=O)(=O)c1ncccc1N[C]=O + C1NC2CC[C]2O1", "bond_dissociation_enthalpy_kcal_per_mol": 96.0}
{"bond": "C-H", "radicals_formed": "CC(C)(C)NS(=O)(=O)c1ncccc1NC(=O)C12CCC1N[CH]O2 + [H]", "bond_dissociation_enthalpy_kcal_per_mol": 95.8}
{"bond": "N-H", "radicals_formed": "CC(C)(C)NS(=O)(=O)c1ncccc1NC(=O)C12CCC1[N]CO2 + [H]", "bond_dissociation_enthalpy_kcal_per_mol": 95.3}
{"bond": "C-N", "radicals_formed": "CC(C)(C)NS(=O)(=O)c1ncccc1[NH] + O=[C]C12CCC1NCO2", "bond_dissociation_enthalpy_kcal_per_mol": 93.2}
{"bond": "C-N", "radicals_formed": "C[C](C)C + [NH]S(=O)(=O)c1ncccc1NC(=O)C12CCC1NCO2", "bond_dissociation_enthalpy_kcal_per_mol": 89.2}
{"bond": "C-C", "radicals_formed": "[CH3] + C[C](C)NS(=O)(=O)c1ncccc1NC(=O)C12CCC1NCO2", "bond_dissociation_enthalpy_kcal_per_mol": 84.8}
{"bond": "C-S", "radicals_formed": "CC(C)(C)N[S](=O)=O + O=C(Nc1[c]nccc1)C12CCC1NCO2", "bond_dissociation_enthalpy_kcal_per_mol": 80.2}
{"bond": "N-S", "radicals_formed": "CC(C)(C)[NH] + O=C(Nc1cccnc1[S](=O)=O)C12CCC1NCO2", "bond_dissociation_enthalpy_kcal_per_mol": 77.3}

### CC(C)(C)OB(O)Sc1nnno1

{"bond": "B-O", "radicals_formed": "CC(C)(C)O[B]Sc1nnno1 + [OH]", "bond_dissociation_enthalpy_kcal_per_mol": 150.4}
{"bond": "B-O", "radicals_formed": "CC(C)(C)[O] + O[B]Sc1nnno1", "bond_dissociation_enthalpy_kcal_per_mol": 137.4}
{"bond": "O-H", "radicals_formed": "CC(C)(C)OB([O])Sc1nnno1 + [H]", "bond_dissociation_enthalpy_kcal_per_mol": 122.2}
{"bond": "B-S", "radicals_formed": "CC(C)(C)O[B]O + [S]c1nnno1", "bond_dissociation_enthalpy_kcal_per_mol": 110.0}
{"bond": "C-H", "radicals_formed": "[CH2]C(C)(C)OB(O)Sc1nnno1 + [H]", "bond_dissociation_enthalpy_kcal_per_mol": 103.7}
{"bond": "C-O", "radicals_formed": "C[C](C)C + [O]B(O)Sc1nnno1", "bond_dissociation_enthalpy_kcal_per_mol": 99.7}
{"bond": "C-C", "radicals_formed": "[CH3] + C[C](C)OB(O)Sc1nnno1", "bond_dissociation_enthalpy_kcal_per_mol": 89.8}

### CC(C)(C)OC(=O)c1cnncc1C#N

{"bond": "C-C", "radicals_formed": "CC(C)(C)OC(=O)c1[c]cnnc1 + [C]#N", "bond_dissociation_enthalpy_kcal_per_mol": 128.3}
{"bond": "C-H", "radicals_formed": "CC(C)(C)OC(=O)c1[c]nncc1C#N + [H]", "bond_dissociation_enthalpy_kcal_per_mol": 111.4}
{"bond": "C-H", "radicals_formed": "CC(C)(C)OC(=O)c1cnn[c]c1C#N + [H]", "bond_dissociation_enthalpy_kcal_per_mol": 110.4}
{"bond": "C-O", "radicals_formed": "CC(C)(C)[O] + N#Cc1cnncc1[C]=O", "bond_dissociation_enthalpy_kcal_per_mol": 102.9}
{"bond": "C-H", "radicals_formed": "[CH2]C(C)(C)OC(=O)c1cnncc1C#N + [H]", "bond_dissociation_enthalpy_kcal_per_mol": 102.5}
{"bond": "C-C", "radicals_formed": "CC(C)(C)O[C]=O + N#Cc1[c]cnnc1", "bond_dissociation_enthalpy_kcal_per_mol": 102.4}
{"bond": "C-O", "radicals_formed": "C[C](C)C + N#Cc1cnncc1C([O])=O", "bond_dissociation_enthalpy_kcal_per_mol": 94.4}
{"bond": "C-C", "radicals_formed": "[CH3] + C[C](C)OC(=O)c1cnncc1C#N", "bond_dissociation_enthalpy_kcal_per_mol": 90.1}

### CC(C)(C)OC12CCSCCC1SCC2

{"bond": "C-H", "radicals_formed": "[CH2]C(C)(C)OC12CCSCCC1SCC2 + [H]", "bond_dissociation_enthalpy_kcal_per_mol": 101.9}
{"bond": "C-H", "radicals_formed": "CC(C)(C)OC12[CH]CSC1CCSCC2 + [H]", "bond_dissociation_enthalpy_kcal_per_mol": 96.6}
{"bond": "C-H", "radicals_formed": "CC(C)(C)OC12CCSC[CH]C1SCC2 + [H]", "bond_dissociation_enthalpy_kcal_per_mol": 96.4}
{"bond": "C-H", "radicals_formed": "CC(C)(C)OC12[CH]CSCCC1SCC2 + [H]", "bond_dissociation_enthalpy_kcal_per_mol": 95.3}
{"bond": "C-H", "radicals_formed": "CC(C)(C)OC12CCS[CH]CC1SCC2 + [H]", "bond_dissociation_enthalpy_kcal_per_mol": 90.9}
{"bond": "C-H", "radicals_formed": "CC(C)(C)OC12C[CH]SCCC1SCC2 + [H]", "bond_dissociation_enthalpy_kcal_per_mol": 90.2}
{"bond": "C-H", "radicals_formed": "CC(C)(C)OC12C[CH]SC1CCSCC2 + [H]", "bond_dissociation_enthalpy_kcal_per_mol": 89.2}
{"bond": "C-H", "radicals_formed": "CC(C)(C)OC12CCSCC[C]1SCC2 + [H]", "bond_dissociation_enthalpy_kcal_per_mol": 86.6}
{"bond": "C-C", "radicals_formed": "[CH3] + C[C](C)OC12CCSCCC1SCC2", "bond_dissociation_enthalpy_kcal_per_mol": 81.5}
{"bond": "C-O", "radicals_formed": "C[C](C)C + [O]C12CCSCCC1SCC2", "bond_dissociation_enthalpy_kcal_per_mol": 77.1}
{"bond": "C-O", "radicals_formed": "CC(C)(C)[O] + C1C[C]2CCSC2CCS1", "bond_dissociation_enthalpy_kcal_per_mol": 75.0}